Calculated conformers of NS(=O)(=O)[C@@]12CCN[C@H](O)[C@]1(Nc1ccccc1)CC2 (isolated molecules, atoms numbered as in the SMILES, hydrogens last, ±0.1 kcal/mol)

conformer: shape, relative energy (kcal/mol)
- 1: H21-N1-S2-O3 101°; N1-S2-C5-C6 179°; N8-C9-O10-H29 35°; C9-C11-N12-C13 -61°; C11-N12-C13-C14 -25°; hydrogen bond N12-H···O3 2.21 Å, 0.00
- 2: H21-N1-S2-O3 173°; N1-S2-C5-C6 179°; N8-C9-O10-H29 43°; C9-C11-N12-C13 -60°; C11-N12-C13-C14 168°; hydrogen bond N12-H···O4 2.18 Å, 0.84
- 3: H21-N1-S2-O3 -29°; N1-S2-C5-C6 178°; N8-C9-O10-H29 153°; C9-C11-N12-C13 -60°; C11-N12-C13-C14 -26°; hydrogen bond N12-H···O4 2.27 Å, 1.46
- 4: H21-N1-S2-O3 3°; N1-S2-C5-C6 59°; N8-C9-O10-H29 36°; C9-C11-N12-C13 -67°; C11-N12-C13-C14 -13°; hydrogen bond N12-H···O4 2.22 Å, 2.25
- 5: H21-N1-S2-O3 -157°; N1-S2-C5-C6 179°; N8-C9-O10-H29 178°; C9-C11-N12-C13 -68°; C11-N12-C13-C14 157°; hydrogen bond N12-H···O4 2.22 Å, 2.79